Calculated geometry and vibrations of N#CC/C=N\OC(=O)CCC(=O)O, C7H8N2O4 (isolated molecules, Å, at the energy minimum)

Harmonic vibrations (cm^-1): 30, 55, 90, 113, 128, 132, 152, 175, 222, 262, 302, 364, 404, 441, 472, 556, 572, 594, 624, 659, 691, 724, 835, 860, 894, 907, 942, 967, 980, 999, 1057, 1071, 1168, 1178, 1254, 1258, 1280, 1339, 1349, 1354, 1371, 1415, 1468, 1476, 1480, 1693, 1804, 1854, 2302, 3067, 3072, 3075, 3132, 3134, 3144, 3197, 3702
Zero-point energy: 97.0 kcal/mol
Entropy at 298.15 K (vibrations below 60 cm^-1 counted as 60): 469.8 J/(mol K)
Rotational constants (GHz): 0.961, 0.824, 0.525

21
N#CC/C=N\OC(=O)CCC(=O)O
H 1.6616 -1.1561 -1.5968
H 0.5430 -2.4405 -2.0518
H 0.0205 3.2668 1.8261
O -0.1253 0.9735 -0.3794
C 0.6269 -1.4831 -1.5359
H -1.1616 -2.0626 1.0398
C 0.4515 1.0955 2.2126
C 0.3074 -1.7267 -0.0851
C -0.6795 0.1971 2.4423
C 0.0766 2.2877 1.3704
H -1.3512 -0.7995 -2.0443
C -0.1898 0.9366 -1.7582
H -0.1450 -0.4825 -3.2905
N -0.1783 2.2898 0.1224
N -1.5586 -0.5342 2.6083
O -0.9760 -2.0647 0.0880
H 0.8292 1.4295 3.1762
O -0.1592 1.8992 -2.4578
O 1.1032 -1.6403 0.8171
H 1.2238 0.5079 1.7148
C -0.3192 -0.4934 -2.2183